Electron affinities of radicals, computed (isolated molecules, 298.15 K, from a machine-learned potential, ±2 kJ/mol)

radical: anion, electron affinity (kJ/mol)
- [O]B(O)C1CCCCC1: [O-]B(O)C1CCCCC1, 292.9
- [C]#Cc1c[nH]c(C(=O)O)n1: [C-]#Cc1c[nH]c(C(=O)O)n1, 331.9
- C#CC1=C[N]C(C(=O)O)=N1: C#Cc1c[n-]c(C(=O)O)n1, 363.4
- C#Cc1c[nH]c(C([O])=O)n1: C#Cc1c[nH]c(C(=O)[O-])n1, 394.1